Computed electron affinities of radicals (gas phase, 298.15 K, ±2 kJ/mol)

radical: anion, electron affinity (kJ/mol)
[NH]C(=O)c1ccnc(C(N)=O)n1: [NH-]C(=O)c1ccnc(C(N)=O)n1, 346
[NH]C(=O)c1nccc(C(N)=O)n1: [NH-]C(=O)c1nccc(C(N)=O)n1, 311
[NH]C(=O)c1ccnc(F)n1: [NH-]C(=O)c1ccnc(F)n1, 335
[NH]C(=O)c1ccnc(N)n1: [NH-]C(=O)c1ccnc(N)n1, 303
[NH]c1nccc(C(N)=O)n1: [NH-]c1nccc(C(N)=O)n1, 268
NC(=O)c1ccnc([O])n1: NC(=O)c1ccnc([O-])n1, 345
NC(=O)c1ccnc([S])n1: NC(=O)c1ccnc([S-])n1, 300
[NH]C(=O)c1nccc(Cl)n1: [NH-]C(=O)c1nccc(Cl)n1, 301